Computed enthalpies of isomers of C5H13O3PS (gas phase, 298.15 K, from a machine-learned potential, ±1.9 kJ/mol)

isomer	ΔH relative to the lowest isomer listed (kJ/mol)
CP(C)(=O)CCS(C)(=O)=O	99
CP(C)CC(O)(O)[S@](C)=O	266
CP(C)[C@H](O)CS(C)(=O)=O	257
COP(=O)(OC)[C@H](C)CS	0
CP(C)COCS(C)(=O)=O	315
CP(C)CCOS(C)(=O)=O	247